Deprotonation enthalpies, calculated (isolated molecules, 298.15 K, from a machine-learned potential, ±0.5 kcal/mol)

COC(=O)C1CCC(C)C1

ion formed,atom,deprotonation enthalpy (kcal/mol)
COC(=O)[C-]1CCC(C)C1,C,371.6

O=[N+]([O-])c1c[nH]c(-c2ccccc2)n1

ion formed,atom,deprotonation enthalpy (kcal/mol)
O=[N+]([O-])c1c[n-]c(-c2ccccc2)n1,N,322.1

CC(C)CC(N)(C#N)c1ccncc1

ion formed,atom,deprotonation enthalpy (kcal/mol)
CC(C)CC([NH-])(C#N)c1ccncc1,N,366.9

CC(C)C1CSC(C=O)C1S(C)(=O)=O

ion formed,atom,deprotonation enthalpy (kcal/mol)
CC(C)C1CS[C-](C=O)C1S(C)(=O)=O,C,338.2
CC(C)C1CSC(C=O)[C-]1S(C)(=O)=O,C,353.8
[CH2-]S(=O)(=O)C1C(C=O)SCC1C(C)C,C,357.3

N#Cc1nc([N+](=O)[O-])c[nH]1

ion formed,atom,deprotonation enthalpy (kcal/mol)
N#Cc1nc([N+](=O)[O-])c[n-]1,N,309.5

CCCNC(=O)CCO

ion formed,atom,deprotonation enthalpy (kcal/mol)
CCC[N-]C(=O)CCO,N,351.1
CCCNC(=O)[CH-]CO,C,369.2

C=CS(=O)(=O)CCC(=O)OC

ion formed,atom,deprotonation enthalpy (kcal/mol)
C=CS(=O)(=O)C[CH-]C(=O)OC,C,351.6
C=CS(=O)(=O)[CH-]CC(=O)OC,C,360.6

C=CC(NC=Cc1ccc(OC)cc1)B(O)O

ion formed,atom,deprotonation enthalpy (kcal/mol)
C=CC(NC=Cc1ccc(OC)cc1)B([O-])O,O,348.4
C=CC([N-]C=Cc1ccc(OC)cc1)B(O)O,N,351.7

NCCC(=O)CC1CC1

ion formed,atom,deprotonation enthalpy (kcal/mol)
NCCC(=O)[CH-]C1CC1,C,361.7
NC[CH-]C(=O)CC1CC1,C,363.0
[NH-]CCC(=O)CC1CC1,N,385.8